# Computed isomers (gas phase, 298.15 K)

## C14H21N3S (±1.2 kJ/mol)

isomer: relative enthalpy (kJ/mol)
c1cnc(CS[C@@]23CCCC[C@H]2CNCC3)cn1: 0
c1cnc(CS[C@@]23CCCC[C@@H]2CNCC3)cn1: 1

## C7H8ClF (±0.8 kJ/mol)

F/C=C/C=C/C=C/CCl: 0
F/C=C/C=C\C=C\CCl: 6
F/C=C/C=C/C=C\CCl: 6
F/C=C/C=C\C=C/CCl: 12

## C13H16N6O3S (±4 kJ/mol)

NC(=O)Oc1nsnc1N(CCCc1cccc(N)c1)C(N)=O: 0
CC(=O)Nc1c(NC(=O)N(C)c2ccc(NO)cc2)nsc1N: 183
CN(c1cncnc1)[C@@H]1C[C@@H](CO)c2ncnc(S(N)(=O)=O)c21: 242
COC(=O)[C@@]1(/C=C/n2cnnc2N(C)c2nnco2)CCSC1: 346
O=S(=O)(N[C@]1(CO)C[C@@H]2Nc3cc[nH]c3[C@@H]2C1)c1cncnn1: 375